Computed enthalpies of isomers (isolated molecules, 298.15 K):

C2H6ClOPS (±0.16 kcal/mol)

isomer: enthalpy above the lowest of these (kcal/mol)
- C[S@@](=O)C[P@H]Cl: 0.6
- C[S@@](=O)C[P@@H]Cl: 0.0

C18H23NO3S2 (±0.3 kcal/mol)

- NC(=O)[C@@H]1C[C@H]2CC[C@@H]2[C@@H]2CCS[C@@]2(S(=O)(=O)c2ccccc2)C1: 13.4
- NC(=O)[C@@H]1C[C@@H]2CC[C@@H]2[C@@H]2CCS[C@@]2(S(=O)(=O)c2ccccc2)C1: 9.4
- NC(=O)[C@@H]1C[C@@H]2CC[C@H]2[C@@H]2CCS[C@@]2(S(=O)(=O)c2ccccc2)C1: 7.8
- NC(=O)[C@@H]1C[C@@H]2CC[C@@H]2[C@H]2CCS[C@@]2(S(=O)(=O)c2ccccc2)C1: 0.0

C6H6N2OS (±0.5 kcal/mol)

- C#Cc1cn[nH]c1SCO: 73.2
- CC(=O)c1cnncc1S: 44.2
- CC(=O)c1ncc(S)cn1: 25.7
- C=Cc1nc(C(N)=O)cs1: 12.1
- NC(=O)c1ccc(S)cn1: 2.2
- NC(=O)c1cccc(S)n1: 0.0

C9H11F3O (±0.2 kcal/mol)

- C#C[C@@H]1[C@@H](O)CCC[C@@H]1C(F)(F)F: 0.9
- C#C[C@H]1[C@H](C(F)(F)F)CCC[C@@H]1O: 0.2
- C#C[C@@H]1[C@H](C(F)(F)F)CCC[C@@H]1O: 0.1
- C#C[C@@H]1[C@H](O)CCC[C@H]1C(F)(F)F: 0.0

C10H15NO4S (±0.7 kcal/mol)

- COC(Cc1ccncc1)(OC)S(C)(=O)=O: 38.7
- COC(CS(C)(=O)=O)(OC)c1ccncc1: 35.7
- CS(=O)(=O)COCOCc1ccc(N)cc1: 30.4
- COc1ccc(C[C@@](N)(O)S(C)(=O)=O)cc1: 16.9
- COc1ccc([C@@](N)(O)CS(C)(=O)=O)cc1: 15.9
- CO[C@@](O)(Cc1ccc(N)cc1)S(C)(=O)=O: 15.4
- CO[C@@](O)(CS(C)(=O)=O)c1ccc(N)cc1: 11.0
- CC(=O)O[C@@H]1CC[C@@H](C#N)C[C@@H]1S(C)(=O)=O: 0.0

C18H26N6 (±1 kcal/mol)

- c1cc(/N=N/[C@@H]2CN[C@H]3[C@H]4CCC[C@@H]4[C@H](C[C@@H]4CN4)[C@@H]3C2)cnn1: 18.9
- C=C[C@@H]1[C@@H](C=C)[C@@H](N(C)c2cccc3nn[nH]c23)CCC[C@@H]1NN: 0.0

C6H8N2O2 (±0.2 kcal/mol)

- N#C[C@@H](O)/C=C/C(=O)CN: 0.9
- N#C[C@@H](O)/C=C\C(=O)CN: 0.0

C12H21NO2 (±0.2 kcal/mol)

- C1CC[C@@H]2CO[C@@H]3COCN[C@H]3[C@H]2CC1: 4.4
- C1CC[C@@H]2CO[C@@H]3COCN[C@@H]3[C@@H]2CC1: 3.6
- C1CC[C@@H]2CO[C@@H]3COCN[C@@H]3[C@H]2CC1: 0.9
- C1CC[C@@H]2CO[C@@H]3COCN[C@H]3[C@@H]2CC1: 0.0